Calculated enthalpies of isomers (isolated molecules, 298.15 K):

**C6H8Cl2S (±0.008 eV)**

isomer	enthalpy above the lowest of these (eV)
C=C[C@H](CCl)S/C=C\Cl	0.000
C=C[C@H](CCl)S/C=C/Cl	0.035

**C8H9BrFNO (±0.02 eV)**

isomer	enthalpy above the lowest of these (eV)
CCc1c(F)ccnc1[C@H](O)Br	0.152
N[C@](O)(CBr)c1ccc(F)cc1	0.000
Oc1cccc(N(CF)CBr)c1	0.411

**C9H10ClFOS (±0.02 eV)**

isomer	enthalpy above the lowest of these (eV)
C[S@](=O)C[C@H](F)c1ccc(Cl)cc1	0.000
C[S@](=O)[C@H](F)Cc1ccc(Cl)cc1	0.055

**C20H36N2OS (±0.04 eV)**

isomer	enthalpy above the lowest of these (eV)
CC(C)(C)[C@H]1C[C@H](/C=N\O)[C@]2(C)CCCCN(C[C@@H]3CCCS3)[C@H]12	0.007
C1CCC[C@H]2C[C@@H]3CNC[C@]3(CN[C@@H]3CCOS3)CCC[C@H]2CC1	0.000

**C5H6N2O (±0.008 eV)**

isomer	enthalpy above the lowest of these (eV)
N#C/C=C\CC(N)=O	0.000
N#C/C=C/CC(N)=O	0.077

**C10H11NO2 (±0.02 eV)**

isomer	enthalpy above the lowest of these (eV)
O=C(Cc1ccccc1)/N=C/CO	0.180
COc1ccc(/C=N/C(C)=O)cc1	0.243
O=C(CCO)/N=C/c1ccccc1	0.000
COCC(=O)/N=C/c1ccccc1	0.624
O=C(CC1CC1)/N=C/c1ccco1	1.557

**C4H9NOS (±0.007 eV)**

isomer	enthalpy above the lowest of these (eV)
CN(C)[C@H]1O[C@H]1S	0.000
CN(C)[C@H]1O[C@@H]1S	0.058

**C12H11F3O (±0.03 eV)**

isomer	enthalpy above the lowest of these (eV)
FC(F)(F)[C@H]1CCC=C1Oc1ccccc1	0.381
FC(F)(F)O[C@H]1CCC=C1c1ccccc1	0.000
FC(F)(F)O/C(=C/c1ccccc1)C1CC1	1.124
O=C[C@H]1CC[C@@H]1c1ccc(C(F)(F)F)cc1	0.667